## Conformers (calculated, isolated molecules, atoms numbered as in the SMILES, hydrogens last, from a machine-learned potential, ±0.4 kJ/mol)

### C1CC[C@H]2C[C@H]3CCNC[C@H]3C[C@@H]2C1

{"conformer": "1", "shape": "C5 on C4 equatorial; C12 on C13 equatorial; C3 on C4 equatorial; C7 on C6 equatorial; C10 on C11 axial; C14 on C13 equatorial; C5 on C6 axial; C12 on C11 equatorial", "energy_above_the_lowest_kj_per_mol": 0.00}
{"conformer": "2", "shape": "differs in other angles", "energy_above_the_lowest_kj_per_mol": 24.20}
{"conformer": "3", "shape": "differs in other angles", "energy_above_the_lowest_kj_per_mol": 24.74}

### C1CC[C@H]2C[C@H]3CNCC[C@@H]3C[C@@H]2C1

{"conformer": "1", "shape": "C5 on C4 equatorial; C12 on C13 equatorial; C3 on C4 equatorial; C7 on C6 equatorial; C10 on C11 equatorial; C14 on C13 equatorial; C5 on C6 equatorial; C12 on C11 equatorial", "energy_above_the_lowest_kj_per_mol": 0.00}
{"conformer": "2", "shape": "C5 on C4 equatorial; C12 on C13 equatorial; C3 on C4 equatorial; C7 on C6 equatorial; C10 on C11 equatorial; C14 on C13 equatorial; C5 on C6 equatorial; C12 on C11 equatorial", "energy_above_the_lowest_kj_per_mol": 2.34}
{"conformer": "3", "shape": "differs in other angles", "energy_above_the_lowest_kj_per_mol": 27.63}
{"conformer": "4", "shape": "differs in other angles", "energy_above_the_lowest_kj_per_mol": 27.66}

### O=C(S)/C=C/[C@H](O)c1ccc(C(F)(F)F)cc1

{"conformer": "1", "shape": "O1-C2-S3-H18 0°; O1-C2-C4-C5 -1°; C4-C5-C6-O7 2°; C5-C6-O7-H22 -175°; C5-C6-C8-C9 -110°", "energy_above_the_lowest_kj_per_mol": 0.00}
{"conformer": "2", "shape": "O1-C2-S3-H18 0°; O1-C2-C4-C5 -180°; C4-C5-C6-O7 3°; C5-C6-O7-H22 -175°; C5-C6-C8-C9 -112°", "energy_above_the_lowest_kj_per_mol": 2.41}
{"conformer": "3", "shape": "O1-C2-S3-H18 -1°; O1-C2-C4-C5 178°; C4-C5-C6-O7 3°; C5-C6-O7-H22 -175°; C5-C6-C8-C9 67°", "energy_above_the_lowest_kj_per_mol": 2.56}
{"conformer": "4", "shape": "O1-C2-S3-H18 0°; O1-C2-C4-C5 0°; C4-C5-C6-O7 -123°; C5-C6-O7-H22 56°; C5-C6-C8-C9 -69°", "energy_above_the_lowest_kj_per_mol": 3.61}
{"conformer": "5", "shape": "O1-C2-S3-H18 0°; O1-C2-C4-C5 -4°; C4-C5-C6-O7 135°; C5-C6-O7-H22 176°; C5-C6-C8-C9 77°", "energy_above_the_lowest_kj_per_mol": 4.67}

### O=C(S)/C=C\[C@H](O)c1ccc(C(F)(F)F)cc1

{"conformer": "1", "shape": "O1-C2-S3-H18 1°; O1-C2-C4-C5 18°; C4-C5-C6-O7 -74°; C5-C6-O7-H22 72°; C5-C6-C8-C9 117°; hydrogen bond O7-H···O1 2.01 Å", "energy_above_the_lowest_kj_per_mol": 0.00}
{"conformer": "2", "shape": "O1-C2-S3-H18 0°; O1-C2-C4-C5 -11°; C4-C5-C6-O7 -145°; C5-C6-O7-H22 -179°; C5-C6-C8-C9 -103°", "energy_above_the_lowest_kj_per_mol": 1.73}
{"conformer": "3", "shape": "O1-C2-S3-H18 0°; O1-C2-C4-C5 -10°; C4-C5-C6-O7 -145°; C5-C6-O7-H22 179°; C5-C6-C8-C9 -101°", "energy_above_the_lowest_kj_per_mol": 1.75}
{"conformer": "4", "shape": "O1-C2-S3-H18 -1°; O1-C2-C4-C5 -13°; C4-C5-C6-O7 -137°; C5-C6-O7-H22 69°; C5-C6-C8-C9 95°", "energy_above_the_lowest_kj_per_mol": 3.12}

### Cc1ccc(C(=O)CC(=O)F)cc1

{"conformer": "1", "shape": "C4-C5-C6-O7 0°; C5-C6-C8-C9 -177°; C6-C8-C9-O10 -104°", "energy_above_the_lowest_kj_per_mol": 0.00}
{"conformer": "2", "shape": "C4-C5-C6-O7 -5°; C5-C6-C8-C9 -65°; C6-C8-C9-O10 124°", "energy_above_the_lowest_kj_per_mol": 0.44}
{"conformer": "3", "shape": "C4-C5-C6-O7 -1°; C5-C6-C8-C9 -74°; C6-C8-C9-O10 -2°", "energy_above_the_lowest_kj_per_mol": 1.52}

### CP(C)/C=C/Cc1cccs1

{"conformer": "1", "shape": "C1-P2-C4-C5 -130°; C4-C5-C6-C7 5°; C5-C6-C7-C8 -97°", "energy_above_the_lowest_kj_per_mol": 0.00}
{"conformer": "2", "shape": "C1-P2-C4-C5 129°; C4-C5-C6-C7 120°; C5-C6-C7-C8 121°", "energy_above_the_lowest_kj_per_mol": 0.61}
{"conformer": "3", "shape": "C1-P2-C4-C5 131°; C4-C5-C6-C7 -120°; C5-C6-C7-C8 86°", "energy_above_the_lowest_kj_per_mol": 3.31}
{"conformer": "4", "shape": "C1-P2-C4-C5 -124°; C4-C5-C6-C7 -116°; C5-C6-C7-C8 83°", "energy_above_the_lowest_kj_per_mol": 3.51}